Vibrations (calculated, gas phase, harmonic)

CC(=O)Oc1cccc(S(=O)(=O)NCCl)c1, C9H10ClNO4S:

Vibrational wavenumbers, cm⁻¹: 16, 32, 47, 59, 61, 90, 112, 128, 173, 240, 246, 267, 286, 336, 350, 378, 439, 450, 487, 523, 533, 538, 587, 604, 608, 671, 691, 699, 739, 795, 814, 858, 909, 933, 960, 998, 1000, 1017, 1031, 1071, 1100, 1116, 1148, 1184, 1200, 1240, 1243, 1250, 1302, 1331, 1341, 1407, 1410, 1460, 1468, 1480, 1487, 1498, 1514, 1635, 1645, 1828, 3068, 3121, 3144, 3186, 3194, 3202, 3213, 3222, 3227, 3589
Zero-point energy: 119.0 kcal/mol
Entropy at 298.15 K (vibrations below 60 cm^-1 counted as 60): 540.5 J/(mol K)
Rotational constants (GHz): 0.749, 0.241, 0.223

NC(=O)[C@@H]1CCCNN([C@@H](CCO)NOC(F)(F)F)C1, C10H19F3N4O3:

Vibrational wavenumbers, cm⁻¹: 20, 31, 38, 41, 54, 60, 66, 80, 108, 147, 161, 175, 183, 194, 244, 253, 265, 284, 300, 319, 333, 349, 376, 427, 448, 469, 501, 536, 555, 568, 588, 618, 638, 654, 678, 685, 754, 773, 788, 792, 846, 879, 885, 915, 933, 939, 987, 989, 1017, 1054, 1060, 1069, 1083, 1090, 1098, 1112, 1126, 1135, 1150, 1171, 1190, 1222, 1237, 1256, 1260, 1272, 1278, 1285, 1295, 1315, 1320, 1328, 1352, 1365, 1371, 1387, 1398, 1402, 1410, 1414, 1426, 1440, 1479, 1486, 1491, 1494, 1498, 1517, 1525, 1530, 1627, 1756, 3004, 3030, 3035, 3035, 3040, 3044, 3049, 3070, 3077, 3078, 3085, 3086, 3094, 3107, 3402, 3461, 3608, 3750, 3849
Zero-point energy: 201.0 kcal/mol
Entropy at 298.15 K (vibrations below 60 cm^-1 counted as 60): 632.0 J/(mol K)
Rotational constants (GHz): 0.420, 0.187, 0.157

NC(=O)[C@@H]1CCCNN([C@H](CCO)NOC(F)(F)F)C1, C10H19F3N4O3:

Vibrational wavenumbers, cm⁻¹: 20, 29, 41, 46, 55, 63, 86, 93, 132, 155, 168, 174, 204, 230, 260, 265, 278, 299, 317, 335, 354, 362, 399, 434, 451, 478, 494, 519, 562, 569, 587, 615, 632, 640, 657, 689, 742, 765, 825, 833, 839, 860, 877, 910, 911, 946, 966, 988, 992, 1016, 1030, 1052, 1074, 1084, 1105, 1112, 1127, 1134, 1154, 1169, 1202, 1210, 1227, 1236, 1254, 1273, 1281, 1286, 1291, 1303, 1332, 1345, 1350, 1372, 1382, 1390, 1393, 1401, 1406, 1419, 1430, 1434, 1470, 1480, 1480, 1482, 1492, 1499, 1512, 1549, 1626, 1757, 2983, 2997, 3022, 3033, 3034, 3043, 3048, 3067, 3068, 3074, 3091, 3096, 3121, 3140, 3496, 3526, 3609, 3753, 3835
Zero-point energy: 201.3 kcal/mol
Entropy at 298.15 K (vibrations below 60 cm^-1 counted as 60): 619.5 J/(mol K)
Rotational constants (GHz): 0.468, 0.204, 0.184

C=C/C=C(/SC)C(=O)c1ccc(C)cc1, C13H14OS:

Vibrational wavenumbers, cm⁻¹: 13, 20, 44, 50, 88, 97, 121, 134, 150, 173, 214, 244, 269, 290, 342, 350, 399, 405, 413, 479, 549, 603, 640, 650, 667, 713, 731, 763, 814, 844, 859, 904, 926, 932, 962, 978, 978, 998, 1000, 1010, 1016, 1038, 1059, 1064, 1130, 1197, 1211, 1240, 1260, 1326, 1330, 1336, 1348, 1360, 1418, 1438, 1456, 1476, 1489, 1495, 1500, 1547, 1616, 1618, 1657, 1675, 1712, 3041, 3050, 3108, 3132, 3141, 3148, 3150, 3156, 3174, 3175, 3179, 3202, 3205, 3246
Zero-point energy: 145.7 kcal/mol
Entropy at 298.15 K (vibrations below 60 cm^-1 counted as 60): 539.1 J/(mol K)
Rotational constants (GHz): 0.775, 0.331, 0.289